## Calculated geometry (isolated molecules, Å, at the energy minimum)

24
C8H16
H -2.53 0.50 -0.15
H -1.10 -2.92 -0.87
H -0.30 -2.42 0.62
H 0.90 2.25 1.72
H -0.21 0.06 1.82
H 2.21 0.83 -1.03
C 1.20 0.59 -1.33
H -0.69 1.72 -1.66
H 1.85 1.14 2.69
H -2.13 -0.69 1.08
H -2.96 -1.20 -0.39
C 1.49 1.34 1.68
C -0.86 -0.77 -0.68
C -2.20 -0.52 0.01
H 1.25 -0.75 1.30
H 0.41 2.47 -0.43
H -1.00 -0.64 -1.75
H 1.12 0.08 -2.28
C 0.66 0.16 1.18
C -0.38 -2.20 -0.45
H 2.36 1.53 1.05
H 0.59 -2.38 -0.91
C 0.12 1.57 -0.96
C 0.20 0.25 -0.27
SMILES: CCC1(C(C)C)CC1

25
C9H12ClFOS
H -0.32 -3.44 -0.02
H -1.29 -1.38 0.92
C -0.01 2.40 -0.05
C 0.96 0.29 0.68
H 0.60 -2.52 -1.20
S 2.32 -0.87 0.55
C -0.18 -0.01 -0.27
C -1.04 1.27 -0.17
H 0.56 0.24 1.69
Cl -2.10 1.18 1.28
H -0.34 3.13 0.68
C 0.19 -2.49 -0.19
H 0.06 2.90 -1.01
H 0.95 -2.36 1.84
O -1.96 2.30 -2.14
H -2.77 0.62 -1.39
C 1.33 1.74 0.35
H -1.63 -1.50 -0.80
F 0.31 0.03 -1.58
C -2.00 1.41 -1.34
C -0.83 -1.36 -0.07
H 1.81 2.23 1.19
H 2.02 -3.20 0.72
C 1.33 -2.36 0.81
H 2.02 1.75 -0.49
SMILES: O=C[C@]1(Cl)CC[C@@H]2SCCC[C@]21F

32
C9H18N2O3
H 1.05 2.19 -2.83
H -0.65 0.68 -2.05
C 2.42 -0.17 -0.70
H -3.84 -0.32 4.35
N -0.26 0.06 1.10
H 1.55 2.43 -1.16
C -0.51 0.56 2.41
O -0.51 2.06 0.06
H 1.67 -1.52 -2.91
O -1.88 0.41 2.82
C 1.44 0.34 -1.76
C -0.30 0.87 0.00
H -3.92 -1.98 3.72
H -0.13 -1.76 -2.03
H 2.20 -1.20 -0.42
C 1.67 -0.44 -3.06
H 2.38 0.45 0.20
C -0.03 0.15 -1.32
H 2.64 -0.18 -3.48
H 0.91 -0.19 -3.81
O -1.49 -1.80 2.92
H 0.13 0.05 3.13
C -2.24 -0.87 3.06
H -4.31 -0.59 2.68
H -0.13 -0.93 0.96
N -0.37 -1.26 -1.19
H 2.74 1.94 -2.37
H -1.37 -1.37 -1.06
C 1.71 1.82 -2.04
C -3.67 -0.95 3.49
H -0.34 1.63 2.41
H 3.44 -0.13 -1.09
SMILES: CC(=O)OCNC(=O)[C@H](N)C(C)(C)C

16
C5H6F3NO
H -1.44 0.53 -0.21
C 0.93 1.75 0.23
H 1.88 1.97 0.71
F -2.06 -1.68 -1.45
C 0.75 0.26 0.10
N -0.61 -1.01 1.05
C 0.61 -0.51 1.43
C -0.82 -1.12 -1.42
F -0.70 -0.35 -2.53
H -0.08 -1.92 -1.46
F -0.08 2.27 1.02
H -1.34 -1.43 1.60
O 1.27 -0.62 2.42
H 1.51 -0.15 -0.55
H 0.88 2.24 -0.74
C -0.68 -0.25 -0.20
SMILES: O=C1N[C@H](C(F)F)[C@H]1CF